# Tautomers (computed, gas phase, 298.15 K, from a machine-learned potential, ±1.4 kJ/mol)

{"tautomer_a": "C=CC(N)=CCCl", "tautomer_b": "C=CC(=N)CCCl", "delta_h_a_to_b_kj_per_mol": -3.6, "delta_g_a_to_b_kj_per_mol": -3.9}